# Bond dissociation enthalpies (calculated, gas phase, 298.15 K, from a machine-learned potential, ±0.5 kcal/mol)

## O=c1ccn(-c2ccncc2)cc1

bond: radicals formed; bond dissociation enthalpy (kcal/mol)
- C-H: O=c1[c]cn(-c2ccncc2)cc1 + [H] (hydrogen atom); 115.9
- C-H: O=c1ccn(-c2[c]cncc2)cc1 + [H] (hydrogen atom); 113.5
- C-H: O=c1c[c]n(-c2ccncc2)cc1 + [H] (hydrogen atom); 111.6
- C-H: O=c1ccn(-c2c[c]ncc2)cc1 + [H] (hydrogen atom); 108.0
- C-N: O=C1C=C[N]C=C1 + [c]1ccncc1; 88.9

## O=c1ccn(B(O)O)cc1

- B-O: O=c1ccn([B]O)cc1 + [OH] (hydroxyl radical); 146.6
- O-H: [O]B(O)n1ccc(=O)cc1 + [H] (hydrogen atom); 117.7
- C-H: O=c1[c]cn(B(O)O)cc1 + [H] (hydrogen atom); 115.7
- B-N: O=C1C=C[N]C=C1 + O[B]O; 110.8
- C-H: O=c1c[c]n(B(O)O)cc1 + [H] (hydrogen atom); 108.7